## Enthalpies of homolysis, calculated (gas phase, 298.15 K, machine-learned potential, ±0.02 eV)

### CSCC(C)(C)[N+](=O)[O-]

bond: radicals formed; enthalpy of homolysis (eV)
- C-N: CSC[C](C)C + O=[N+][O-]; 2.618
- C-S: C[S] + [CH2]C(C)(C)[N+](=O)[O-]; 3.203
- C-S: [CH3] (methyl radical) + CC(C)(C[S])[N+](=O)[O-]; 3.210
- C-C: [CH2]SC + C[C](C)[N+](=O)[O-]; 3.285
- C-C: CSC[C](C)[N+](=O)[O-] + [CH3] (methyl radical); 3.606
- C-H: CS[CH]C(C)(C)[N+](=O)[O-] + [H] (hydrogen atom); 4.023
- C-H: [CH2]SCC(C)(C)[N+](=O)[O-] + [H] (hydrogen atom); 4.099
- C-H: [CH2]C(C)(CSC)[N+](=O)[O-] + [H] (hydrogen atom); 4.463

### CSCC(C)(C)c1ccccc1

- C-C: [CH2]SC + C[C](C)c1ccccc1; 2.972
- C-S: [CH3] (methyl radical) + CC(C)(C[S])c1ccccc1; 3.195
- C-S: C[S] + [CH2]C(C)(C)c1ccccc1; 3.210
- C-C: CSC[C](C)c1ccccc1 + [CH3] (methyl radical); 3.244
- C-H: CS[CH]C(C)(C)c1ccccc1 + [H] (hydrogen atom); 4.059
- C-H: [CH2]SCC(C)(C)c1ccccc1 + [H] (hydrogen atom); 4.090
- C-C: CSC[C](C)C + [c]1ccccc1 (phenyl radical); 4.226
- C-H: [CH2]C(C)(CSC)c1ccccc1 + [H] (hydrogen atom); 4.409
- C-H: CSCC(C)(C)c1[c]cccc1 + [H] (hydrogen atom); 4.813
- C-H: CSCC(C)(C)c1c[c]ccc1 + [H] (hydrogen atom); 4.872
- C-H: CSCC(C)(C)c1cc[c]cc1 + [H] (hydrogen atom); 4.898

### C#CC(C)CC

- C-C: C#C[CH]C + [CH2]C (ethyl radical); 3.351
- C-C: C#C[CH]CC + [CH3] (methyl radical); 3.408
- C-H: C#C[C](C)CC + [H] (hydrogen atom); 3.767
- C-C: C#CC([CH2])C + [CH3] (methyl radical); 3.948
- C-H: C#CC(C)[CH]C + [H] (hydrogen atom); 4.337
- C-H: C#CC(C)C[CH2] + [H] (hydrogen atom); 4.404
- C-H: C#CC([CH2])CC + [H] (hydrogen atom); 4.450
- C-C: [C]#C + C[CH]CC; 5.371
- C-H: [C]#CC(C)CC + [H] (hydrogen atom); 5.768